Molecules relaxed and distorted, computed positions (Å). Atoms in the order of the SMILES, hydrogens last

**C=C(C)/C=C\c1cccc(Br)c1**

Relaxed:
atom	x (Å)	y (Å)	z (Å)
C1	-0.136	-2.653	2.466
C2	-0.099	-1.701	1.521
C3	-0.110	-0.248	1.897
C4	-0.053	-2.131	0.120
C5	-0.012	-1.401	-1.005
C6	0.006	0.077	-1.143
C7	-1.180	0.794	-1.305
C8	-1.155	2.173	-1.465
C9	0.053	2.863	-1.476
C10	1.228	2.140	-1.326
Br11	2.883	3.054	-1.340
C12	1.222	0.761	-1.166
H13	-0.172	-2.400	3.517
H14	-0.130	-3.702	2.204
H15	-0.155	-0.145	2.979
H16	-0.964	0.269	1.461
H17	0.783	0.261	1.537
H18	-0.056	-3.207	-0.009
H19	0.014	-1.948	-1.942
H20	-2.123	0.265	-1.295
H21	-2.080	2.721	-1.582
H22	0.084	3.934	-1.600
H23	2.151	0.223	-1.050

7.967 eV higher:
atom	x (Å)	y (Å)	z (Å)
C1	-0.137	-2.728	2.356
C2	-0.227	-1.797	1.637
C3	-0.193	-0.238	1.879
C4	-0.014	-2.080	0.067
C5	-0.051	-1.486	-0.950
C6	-0.154	0.116	-1.161
C7	-1.082	0.757	-1.193
C8	-1.091	2.164	-1.424
C9	0.102	2.935	-1.483
C10	1.208	2.036	-1.382
Br11	2.849	3.087	-1.202
C12	1.342	0.617	-1.083
H13	-0.114	-2.282	3.501
H14	-0.113	-3.732	2.246
H15	-0.081	-0.134	3.022
H16	-1.107	0.327	1.447
H17	0.838	0.268	1.616
H18	0.080	-3.080	0.058
H19	0.050	-1.879	-1.981
H20	-2.111	0.272	-1.302
H21	-2.080	2.690	-1.606
H22	0.053	3.951	-1.726
H23	2.203	0.143	-1.197

**COc1ccc(/N=C/C=C\c2ccccc2)cc1**

0.383 eV higher:
atom	x (Å)	y (Å)	z (Å)
C1	4.051	-2.892	-3.724
O2	3.464	-1.655	-3.371
C3	2.333	-1.706	-2.617
C4	1.725	-2.881	-2.182
C5	0.609	-2.722	-1.457
C6	0.006	-1.590	-1.062
N7	-1.168	-1.604	-0.282
C8	-1.345	-0.654	0.561
C9	-2.539	-0.625	1.384
C10	-2.887	0.374	2.219
C11	-2.210	1.670	2.372
C12	-1.742	2.399	1.274
C13	-1.109	3.624	1.453
C14	-0.940	4.143	2.731
C15	-1.421	3.438	3.830
C16	-2.059	2.218	3.650
C17	0.616	-0.415	-1.525
C18	1.762	-0.473	-2.294
H19	3.373	-3.490	-4.335
H20	4.937	-2.648	-4.301
H21	4.337	-3.461	-2.838
H22	2.136	-3.847	-2.432
H23	0.072	-3.718	-1.092
H24	-0.594	0.122	0.718
H25	-3.155	-1.514	1.334
H26	-3.748	0.218	2.857
H27	-1.907	2.019	0.275
H28	-0.760	4.178	0.593
H29	-0.450	5.096	2.870
H30	-1.304	3.841	4.826
H31	-2.435	1.674	4.506
H32	0.170	0.546	-1.307
H33	2.230	0.426	-2.669

Relaxed:
atom	x (Å)	y (Å)	z (Å)
C1	4.051	-2.892	-3.724
O2	3.464	-1.655	-3.371
C3	2.333	-1.706	-2.617
C4	1.725	-2.881	-2.182
C5	0.560	-2.813	-1.424
C6	0.006	-1.590	-1.062
N7	-1.168	-1.604	-0.282
C8	-1.345	-0.654	0.561
C9	-2.539	-0.625	1.384
C10	-2.887	0.374	2.219
C11	-2.210	1.670	2.372
C12	-1.742	2.399	1.274
C13	-1.109	3.624	1.453
C14	-0.940	4.143	2.731
C15	-1.421	3.438	3.830
C16	-2.059	2.218	3.650
C17	0.616	-0.415	-1.525
C18	1.762	-0.473	-2.294
H19	3.373	-3.490	-4.335
H20	4.937	-2.648	-4.301
H21	4.337	-3.461	-2.838
H22	2.136	-3.847	-2.432
H23	0.072	-3.718	-1.092
H24	-0.594	0.122	0.718
H25	-3.155	-1.514	1.334
H26	-3.748	0.218	2.857
H27	-1.907	2.019	0.275
H28	-0.760	4.178	0.593
H29	-0.450	5.096	2.870
H30	-1.304	3.841	4.826
H31	-2.435	1.674	4.506
H32	0.170	0.546	-1.307
H33	2.230	0.426	-2.669

**O=C(CCc1ccccc1)/N=C/C1CC1**

0.376 eV higher:
atom	x (Å)	y (Å)	z (Å)
O1	-1.193	-1.783	2.186
C2	-0.066	-1.536	1.825
C3	0.876	-0.673	2.636
C4	0.257	0.721	2.814
C5	-0.068	1.350	1.484
C6	0.950	1.822	0.652
C7	0.660	2.334	-0.607
C8	-0.657	2.382	-1.055
C9	-1.679	1.921	-0.233
C10	-1.383	1.407	1.026
N11	0.486	-2.044	0.639
C12	0.015	-1.618	-0.464
C13	0.495	-2.090	-1.762
C14	0.610	-1.060	-2.865
C15	-0.487	-2.066	-2.911
H16	1.839	-0.607	2.133
H17	1.024	-1.141	3.610
H18	0.955	1.350	3.369
H19	-0.653	0.628	3.404
H20	1.977	1.785	0.993
H21	1.365	2.654	-1.162
H22	-0.884	2.783	-2.033
H23	-2.705	1.957	-0.571
H24	-2.177	1.031	1.657
H25	-0.767	-0.851	-0.488
H26	1.227	-2.882	-1.730
H27	1.439	-1.172	-3.546
H28	0.355	-0.042	-2.608
H29	-1.491	-1.732	-2.690
H30	-0.419	-2.871	-3.625

Relaxed:
atom	x (Å)	y (Å)	z (Å)
O1	-1.193	-1.783	2.186
C2	-0.066	-1.536	1.825
C3	0.876	-0.673	2.636
C4	0.257	0.721	2.814
C5	-0.068	1.350	1.484
C6	0.950	1.822	0.652
C7	0.660	2.334	-0.607
C8	-0.657	2.382	-1.055
C9	-1.679	1.921	-0.233
C10	-1.383	1.407	1.026
N11	0.486	-2.044	0.639
C12	0.015	-1.618	-0.464
C13	0.495	-2.090	-1.762
C14	0.610	-1.060	-2.865
C15	-0.487	-2.066	-2.911
H16	1.839	-0.607	2.133
H17	1.024	-1.141	3.610
H18	0.955	1.350	3.369
H19	-0.653	0.628	3.404
H20	1.977	1.785	0.993
H21	1.461	2.698	-1.237
H22	-0.884	2.783	-2.033
H23	-2.705	1.957	-0.571
H24	-2.177	1.031	1.657
H25	-0.767	-0.851	-0.488
H26	1.227	-2.882	-1.730
H27	1.439	-1.172	-3.546
H28	0.355	-0.042	-2.608
H29	-1.491	-1.732	-2.690
H30	-0.419	-2.871	-3.625